Calculated bonds broken and formed (gas phase, 298.15 K, bond dissociation enthalpies in kcal/mol, ±0.5 kcal/mol):

CCc1nc(O)cs1 + hydrogen peroxide, OO → Oc1csc(O)n1 + ethanol, CCO
Broken: C-C in CCc1nc(O)cs1 104.8, O-O in hydrogen peroxide, OO 50.1
Formed: C-O in Oc1csc(O)n1 113.7, C-O in ethanol, CCO 93.9
ΔH = 154.9 - 207.6 = -52.7 kcal/mol